Isomers (calculated, isolated molecules, 298.15 K)

**C9H15Cl (±0.8 kJ/mol)**

isomer	ΔH relative to the lowest isomer listed (kJ/mol)
C=C(/C=C/CCl)C(C)(C)C	0
C=C(/C=C\CCl)C(C)(C)C	3

**C10H13ClO3S (±3 kJ/mol)**

isomer	ΔH relative to the lowest isomer listed (kJ/mol)
CS(=O)(=O)[C@@H](CO)Cc1ccc(Cl)cc1	0
COc1ccc([C@@H](Cl)CS(C)(=O)=O)cc1	34
C=C[C@@H]1CC[C@](Cl)(C(=O)OC)[C@@]1(S)C=O	50
CS(=O)(=O)[C@@H](Cl)CCOc1ccccc1	43

**C8H17N3OS (±2 kJ/mol)**

isomer	ΔH relative to the lowest isomer listed (kJ/mol)
CN[C@@H]1C[C@@H]2[C@H]1OCN2[C@H](N)SC	148
NN[C@@]12CNCCCO[C@@H]1CCS2	139
CN(C)[C@@H]1CC[C@@H](/C(CN)=N/O)S1	167
ON[C@@H]1NCN[C@@H]2CCCCS[C@@H]12	151
CS[C@@H]1CN[C@@H]2C[C@@H](O)N[C@@H](N)[C@@H]21	0

**C17H30O (±1.2 kJ/mol)**

isomer	ΔH relative to the lowest isomer listed (kJ/mol)
CC[C@@H]1C[C@@H](OC2CCCC2)[C@H]2CCC[C@H]2[C@@H]1C	2
CC[C@@H]1C[C@@H](OC2CCCC2)[C@H]2CCC[C@@H]2[C@H]1C	0
CC[C@@H]1C[C@H](OC2CCCC2)[C@@H]2CCC[C@@H]2[C@H]1C	2
CC[C@@H]1C[C@@H](OC2CCCC2)[C@@H]2CCC[C@@H]2[C@H]1C	6

**C4H5N3S (±1.5 kJ/mol)**

isomer	ΔH relative to the lowest isomer listed (kJ/mol)
S[C@@H]1Cc2n[nH]nc21	274
Cc1cnnc(S)n1	101
c1nc2c(s1)NCN2	106
Nc1nnccc1S	76
Nc1cncnc1S	0
C1Cc2nsnc2N1	37

**C7H16N2O (±0.8 kJ/mol)**

isomer	ΔH relative to the lowest isomer listed (kJ/mol)
N[C@@H]1CCN[C@H](CCO)C1	0
N[C@@H]1CCN[C@@H](CCO)C1	16

**C9H16O (±0.8 kJ/mol)**

isomer	ΔH relative to the lowest isomer listed (kJ/mol)
C=C(/C=C\C(C)(C)C)CO	28
C=C(/C=C/C(C)(C)C)CO	0

**C13H10N2 (±3 kJ/mol)**

isomer	ΔH relative to the lowest isomer listed (kJ/mol)
N#CCC=C=CCc1ccc(C#N)cc1	218
N#C[C@@H](c1ccccc1)c1ccncc1	58
N#Cc1ccc2ccc(C3CC3)cc2n1	101
c1ccc2c(-c3ccncc3)c[nH]c2c1	0
N#Cc1ccc2ccc(C3CC3)nc2c1	80